Computed enthalpies of isomers (isolated molecules, 298.15 K, from a machine-learned potential, ±0.01 eV)

C8H11NO

{"isomer": "C#CC[C@H]1NC(=O)[C@@H]1CC", "enthalpy_above_the_lowest_of_these_ev": 0.000}
{"isomer": "C#CC[C@H]1NC(=O)[C@H]1CC", "enthalpy_above_the_lowest_of_these_ev": 0.043}

C7H10F3NO3

{"isomer": "CN(C)[C@H]1COC(=O)[C@@H]1OC(F)(F)F", "enthalpy_above_the_lowest_of_these_ev": 0.000}
{"isomer": "CN(C)[C@H]1COC(=O)[C@H]1OC(F)(F)F", "enthalpy_above_the_lowest_of_these_ev": 0.059}

C16H20N2O3

{"isomer": "C#C[C@H]1[C@H]2CC[C@H](OC)[C@H]2N(COc2cccnc2)[C@@H]1O", "enthalpy_above_the_lowest_of_these_ev": 0.000}
{"isomer": "C#C[C@H]1[C@@H]2CC[C@H](OC)[C@H]2N(COc2cccnc2)[C@H]1O", "enthalpy_above_the_lowest_of_these_ev": 0.511}
{"isomer": "C#C[C@H]1[C@@H]2CC[C@H](OC)[C@H]2N(COc2cccnc2)[C@@H]1O", "enthalpy_above_the_lowest_of_these_ev": 0.542}